## Acidities, calculated (gas phase, 298.15 K, from a machine-learned potential, ±0.5 kcal/mol)

### CC(N)=CCl

ion formed: atom | deprotonation enthalpy (kcal/mol)
- CC([NH-])=CCl: N | 366.8

### CCC(=O)CCC=O

- CCC(=O)C[CH-]C=O: C | 354.4
- CCC(=O)[CH-]CC=O: C | 356.8
- C[CH-]C(=O)CCC=O: C | 361.3

### C=CCC(N)CC=O

- C=CCC(N)[CH-]C=O: C | 358.9
- C=CCC([NH-])CC=O: N | 382.1

### OCCc1ccn[nH]1

- OCCc1ccn[n-]1: N | 345.0

### C=CCC(=N)N

- C=CCC(=N)[NH-]: N | 364.6